Electron affinities of radicals, calculated (isolated molecules, 298.15 K, ±0.6 kcal/mol):

radical: anion | electron affinity (kcal/mol)
- CN(C)c1ccc([S])c(-c2ccccc2)c1: CN(C)c1ccc([S-])c(-c2ccccc2)c1 | 50.6
- N#Cc1cccc(C(=O)[CH]F)c1: N#Cc1cccc(C(=O)[CH-]F)c1 | 57.2
- O=C(O)[CH]c1cccc(OP(=O)(O)O)c1: O=C(O)[CH-]c1cccc(OP(=O)(O)O)c1 | 62.1
- [C]#CCNC(=O)C[N+](=O)[O-]: [C-]#CCNC(=O)C[N+](=O)[O-] | 83.4
- C#CC[N]C(=O)C[N+](=O)[O-]: C#CC[N-]C(=O)C[N+](=O)[O-] | 83.7
- [O]C(=O)Cc1cccc(OP(=O)(O)O)c1: O=C([O-])Cc1cccc(OP(=O)(O)O)c1 | 102.6
- [O]P(=O)(O)Oc1cccc(CC(=O)O)c1: O=C(O)Cc1cccc(OP(=O)([O-])O)c1 | 107.8